Calculated geometry (isolated molecules, Å, at the energy minimum)

43
C15H24N2O2
O 3.0976 -2.6313 -5.1137
H 0.2278 -1.3881 2.5737
H 1.5000 -2.0417 0.7709
H -1.5191 2.7237 4.3406
C -0.9685 0.5560 -1.2620
H 0.0308 0.6854 -1.6872
H 2.9999 -1.4623 -3.4080
C -0.0605 -1.8074 -0.6471
C 0.2166 3.0919 1.3796
H -1.6447 -1.3535 -1.9785
N 2.2797 -3.6712 -5.6302
H -2.0094 1.1521 0.5345
C 0.4339 -2.9778 -2.6519
H -1.3971 2.4680 -0.4257
H -0.5633 -2.7838 -3.0601
H -0.4478 -2.7950 -0.3637
C -0.8460 3.4436 2.4131
H 1.2017 3.2159 1.8409
C -0.0233 -0.7907 1.6958
H 0.2184 2.6486 4.0981
O 0.8364 -1.9788 -1.7483
C 1.4243 -2.9955 -3.7589
H 0.1746 3.7819 0.5343
N 1.3285 -3.8556 -4.8296
C -0.8622 1.0520 3.1447
C 2.5318 -2.2503 -3.9656
H -2.0496 -1.0565 -0.3192
C -1.1387 1.4780 -0.0419
H 1.1564 0.8044 2.4971
H -0.7438 0.3711 3.9909
H -1.8711 0.8825 2.7534
H -1.0866 -0.9692 1.5206
C -1.2484 -0.9353 -1.0510
H -1.8412 3.3623 1.9657
C 0.1556 0.6839 2.0632
H 0.4028 -3.9561 -2.1590
H 1.3889 -0.4487 0.0788
H -0.7288 4.4794 2.7350
C -0.7463 2.4993 3.6039
H -1.6631 0.9053 -2.0274
C 0.7916 -1.2642 0.4868
C 0.0915 1.6514 0.8665
H 0.9708 1.4761 0.2412
SMILES: c1onnc1CO[C@@H]1CCC[C@H]2CCCC[C@H]2CC1

25
C8H12O5
H -1.1382 -0.8928 -3.2203
C 1.4617 -1.1347 1.0064
H -2.2940 2.7521 -0.5531
O 1.7575 1.2124 0.6798
H 2.2582 -1.5367 1.6400
C -0.3418 -1.5490 -1.3508
H 0.5576 -1.6870 1.2615
H -0.5436 2.6158 -0.2661
C 0.5252 0.6118 2.6282
O -1.5441 0.8147 -0.4789
O -1.4017 1.5554 -2.5970
O 0.7912 -0.8382 -1.3043
H 0.9275 0.0266 3.4553
H -2.3449 -1.2813 -1.9784
H 1.9766 -2.4050 -0.6543
C 1.8247 -1.3486 -0.4457
O -0.5018 -2.6191 -0.8239
C -1.3804 -0.8150 -2.1631
H 2.7050 -0.7754 -0.7161
C 1.2933 0.3290 1.3652
H -0.5118 0.3016 2.4903
H 0.5680 1.6708 2.8631
C -1.5172 2.1840 -0.0498
H -1.6922 2.1569 1.0197
C -1.4346 0.6515 -1.8076
SMILES: COC(=O)CC(=O)OCCC(C)=O

26
C6H11N5O3S
N 2.4889 0.3796 -3.0392
H -1.1939 0.2868 2.4215
H -1.9615 -2.0709 2.5140
C -0.0690 0.1190 0.6297
C -1.5915 -1.6438 1.5843
H 3.2933 0.5570 -3.6164
H 0.8754 -0.2604 3.0813
O 0.5646 2.3929 -0.4903
C -1.9324 1.7348 -0.7104
H -2.4381 -1.2831 1.0021
N 2.5801 -0.0363 -1.7890
H -1.0892 -2.4221 1.0128
N 1.2585 0.5609 -3.4763
O 0.3773 -1.0101 2.7454
N 0.4809 0.2576 -2.4735
C -0.6520 -0.4921 1.8882
H -1.6901 1.2297 -1.6412
S -0.4782 1.7894 0.2884
C 0.8342 -0.5503 -0.1330
O -0.8440 2.3783 1.5477
H 1.3183 -1.9774 1.2110
N 1.3448 -1.7668 0.2242
H -2.2178 2.7698 -0.8864
H -2.7137 1.2161 -0.1602
H 2.1553 -2.0735 -0.2837
C 1.2997 -0.0852 -1.4507
SMILES: C[C@@H](O)/C(=C(\N)c1nn[nH]n1)S(C)(=O)=O

51
C15H33NOSi
H -1.7266 2.8937 4.1473
C -1.9484 -1.9573 -1.7258
C 1.4808 3.0026 -0.0325
H 1.1389 1.3200 1.9098
H -1.4004 -1.4616 1.1871
H 2.3196 0.1534 2.4514
C 1.3246 0.2510 2.0127
H -0.4862 -4.1315 -0.9427
H 1.7184 3.9184 -0.5786
H -1.2192 2.7427 -1.7588
H -0.4345 1.7924 4.6497
H 1.1918 -0.9379 -1.9409
H 0.5607 -0.0169 4.0078
H -1.0135 1.4716 0.5522
C 1.3299 -0.4447 0.6460
H -0.3397 -2.9202 0.3216
C 0.3176 -0.3409 2.9939
H 2.3363 -0.3828 0.2178
N 0.2467 -0.8050 -1.6018
C -0.0234 -3.1765 -0.6869
C -1.0435 0.4466 0.1748
H -0.3054 -1.9163 -3.8675
H -1.7603 -0.5163 3.4455
O -1.3846 1.4038 2.8352
C -0.0114 -2.6271 -3.0965
C 2.4747 1.2818 -2.3081
H 2.3678 2.7183 0.5350
H 0.0044 3.2088 -2.9375
C -1.6136 -0.4011 1.3195
C 0.3345 0.0826 -0.4101
C -0.4292 -2.1144 -1.7171
H 3.2634 0.7946 -1.7313
H -0.7474 1.6103 -3.0316
C -1.1375 0.0081 2.7078
H 1.1536 -1.5085 0.8126
H -2.3488 -1.6890 -0.7521
H 1.0712 -2.7636 -3.1463
Si 0.9707 1.6777 -1.2587
H -1.7524 0.4618 -0.6519
H 1.0584 -3.3157 -0.6828
H -2.1311 1.2769 4.7622
H -2.2389 -1.1926 -2.4455
H -2.7005 -0.2945 1.3097
C -1.4139 1.8533 4.1692
H 0.6859 3.2393 0.6767
H -2.4068 -2.9025 -2.0201
H 2.2257 0.6447 -3.1573
H 0.4075 -1.4315 2.9952
H 2.8924 2.2087 -2.7065
H -0.4800 -3.5887 -3.3046
C -0.3783 2.3739 -2.3472
SMILES: CO[C@@H]1CCC[C@](NC(C)(C)C)([Si](C)(C)C)CC1